Enthalpies of isomers (calculated, gas phase, 298.15 K)

**C10H12O3 (±0.6 kcal/mol)**

isomer: relative enthalpy (kcal/mol)
C[C@@H](COC(=O)O)c1ccccc1: 0.0
COC(=O)c1ccccc1CCO: 14.9
O=C(O)C1CCc2cocc2CC1: 13.9
O=C[C@@H](CO)c1ccc(CO)cc1: 30.1

**C14H16S (±0.2 kcal/mol)**

C=CC[C@@H](C=C)S/C=C\c1ccccc1: 0.7
C=CC[C@@H](C=C)S/C=C/c1ccccc1: 0.0

**C10H9NO2 (±0.2 kcal/mol)**

C=C(/C=C/C(=O)O)c1ccncc1: 0.0
C=C(/C=C\C(=O)O)c1ccncc1: 4.6

**C15H13FO2 (±0.3 kcal/mol)**

C=C(CO/C=C/c1ccco1)c1ccc(F)cc1: 0.7
C=C(CO/C=C\c1ccco1)c1ccc(F)cc1: 0.0

**C11H10F3N3O2 (±0.8 kcal/mol)**

OCc1cc[nH]c1O[C@@H](c1ccnnc1)C(F)(F)F: 57.9
CCc1cc(OC(F)(F)F)c(OC)c2nnncc12: 65.1
CC(=O)Nc1cc(CCOC(F)(F)F)ncc1C#N: 0.0

**C8H7F2NO3 (±0.6 kcal/mol)**

COC(=O)c1ccc(O)c(C(F)F)n1: 0.0
CO[C@@]1(Oc2ccncc2)OC1(F)F: 44.7